Computed electron affinities of radicals (gas phase, 298.15 K, machine-learned potential, ±0.5 kcal/mol):

radical                                      anion                                         electron affinity (kcal/mol)
CC(C)c1cc(C=O)nc([O])n1                      CC(C)c1cc(C=O)nc([O-])n1                      83.0
[CH2]S(=O)C=CCl                              [CH2-]S(=O)C=CCl                              50.2
CP(C)C[Si](C)(C)C1CC[C]1S(=O)(=O)c1ccc[nH]1  CP(C)C[Si](C)(C)C1CC[C-]1S(=O)(=O)c1ccc[nH]1  48.5
CP(C)C[Si](C)(C)C1CCC1S(=O)(=O)C1=CC=C[N]1   CP(C)C[Si](C)(C)C1CCC1S(=O)(=O)c1ccc[n-]1     76.7
[CH2]C(=O)NC(=O)C=CCO                        [CH2-]C(=O)NC(=O)C=CCO                        59.5
CC(=O)[N]C(=O)C=CCO                          CC(=O)[N-]C(=O)C=CCO                          88.5
[CH2]C(=O)NC1CCCCC1O                         [CH2-]C(=O)NC1CCCCC1O                         44.6
CC(=O)[N]C1CCCCC1O                           CC(=O)[N-]C1CCCCC1O                           70.8
CC(=O)NC1CCCCC1[O]                           CC(=O)NC1CCCCC1[O-]                           60.3
[NH]C(=O)C(N)C(=O)NCOc1ccccc1                [NH-]C(=O)C(N)C(=O)NCOc1ccccc1                80.7
N[C](C(N)=O)C(=O)NCOc1ccccc1                 NC(=O)[C-](N)C(=O)NCOc1ccccc1                 50.6
NC(=O)C(N)C(=O)[N]COc1ccccc1                 NC(=O)C(N)C(=O)[N-]COc1ccccc1                 81.0
N=C([S])CCN                                  N=C([S-])CCN                                  65.5
[CH2]C(=O)OCC=CCC#N                          [CH2-]C(=O)OCC=CCC#N                          50.6
CC(=O)OCC=C[CH]C#N                           CC(=O)OCC=C[CH-]C#N                           47.5